## Dissociation curves, computed (gas phase, molecules kept rigid in the shapes that they have in contact, zero with the same shapes far apart, ±0.004 eV)

### C=NCBr and CN (methylamine), Br···N

| distance (Å) | interaction energy (eV) |
| --- | --- |
| 3.21 | -0.148 |
| 3.41 | -0.208 |
| 3.61 | -0.222 |
| 3.81 | -0.214 |
| 4.01 | -0.195 |
| 4.31 | -0.161 |
| 4.61 | -0.129 |
| 5.11 | -0.087 |
| 5.61 | -0.058 |
| 6.61 | -0.026 |
| 7.61 | -0.014 |
| 9.61 | -0.005 |

### O=C/C=C/S and CC(=O)O (acetic acid), O···H

| distance (Å) | interaction energy (eV) |
| --- | --- |
| 1.39 | -0.158 |
| 1.59 | -0.465 |
| 1.79 | -0.530 |
| 1.99 | -0.497 |
| 2.19 | -0.431 |
| 2.49 | -0.328 |
| 2.79 | -0.244 |
| 3.29 | -0.150 |
| 3.79 | -0.096 |
| 4.79 | -0.044 |
| 5.79 | -0.023 |
| 7.79 | -0.009 |

### CN=C=O and C=O (formaldehyde), C···O

| distance (Å) | interaction energy (eV) |
| --- | --- |
| 2.53 | -0.110 |
| 2.73 | -0.202 |
| 2.93 | -0.222 |
| 3.13 | -0.211 |
| 3.33 | -0.189 |
| 3.63 | -0.151 |
| 3.93 | -0.119 |
| 4.43 | -0.080 |
| 4.93 | -0.056 |
| 5.93 | -0.029 |
| 6.93 | -0.017 |
| 8.93 | -0.007 |

### N#CCCCl and Nc1ccccc1 (aniline), C···C

| distance (Å) | interaction energy (eV) |
| --- | --- |
| 2.95 | -0.219 |
| 3.15 | -0.334 |
| 3.35 | -0.361 |
| 3.55 | -0.345 |
| 3.75 | -0.311 |
| 4.05 | -0.252 |
| 4.35 | -0.199 |
| 4.85 | -0.132 |
| 5.35 | -0.090 |
| 6.35 | -0.044 |
| 7.35 | -0.025 |
| 9.35 | -0.009 |

### CF (fluoromethane) and Fc1ccccc1 (fluorobenzene), C···C

| distance (Å) | interaction energy (eV) |
| --- | --- |
| 3.03 | -0.042 |
| 3.23 | -0.095 |
| 3.43 | -0.107 |
| 3.63 | -0.101 |
| 3.83 | -0.088 |
| 4.13 | -0.066 |
| 4.43 | -0.049 |
| 4.93 | -0.029 |
| 5.43 | -0.017 |
| 6.43 | -0.007 |
| 7.43 | -0.003 |
| 9.43 | -0.001 |

### C/C=C/S and c1ccoc1 (furan), S···C

| distance (Å) | interaction energy (eV) |
| --- | --- |
| 3.50 | -0.071 |
| 3.70 | -0.126 |
| 3.90 | -0.139 |
| 4.10 | -0.131 |
| 4.30 | -0.115 |
| 4.60 | -0.089 |
| 4.90 | -0.067 |
| 5.40 | -0.040 |
| 5.90 | -0.025 |
| 6.90 | -0.010 |
| 7.90 | -0.004 |
| 9.90 | -0.001 |